## Computed isomers (gas phase, 298.15 K)

### C10H6N6O (±0.012 eV)

isomer                        enthalpy above the lowest of these (eV)
C(=C/c1nnc2onnc2n1)/c1ccccn1  0.252
C(=C\c1nnc2onnc2n1)/c1ccccn1  0.000

### C10H11BrN2O3 (±0.011 eV)

isomer                                   enthalpy above the lowest of these (eV)
NC[C@@H](Br)[C@H](C(=O)O)c1ccnc(C=O)c1   0.015
NC[C@@H](Br)[C@@H](C(=O)O)c1ccnc(C=O)c1  0.000

### C7H10BBrF3NO4 (±0.03 eV)

isomer                                                 enthalpy above the lowest of these (eV)
O=[N+]([O-])[C@@H]1CC[C@@H](Br)C[C@@]1(B(O)O)C(F)(F)F  1.008
C=C(Br)N1CC[C@@](OC(F)(F)F)(B(O)O)OC1                  0.000

### C11H12N2 (±0.01 eV)

isomer                   enthalpy above the lowest of these (eV)
CN(C)/C=C\c1ccc(C#N)cc1  0.205
CN(C)/C=C/c1ccc(C#N)cc1  0.000